## Computed tautomers (isolated molecules, 298.15 K, machine-learned potential, ±2 kJ/mol)

tautomer A	tautomer B	ΔH (A to B) (kJ/mol)	ΔG (A to B) (kJ/mol)
Cc1ccc(C(=O)C(=O)F)cc1	C=c1ccc(=C(O)C(=O)F)cc1	81	87
Cc1ccc(C(=O)C(=O)F)cc1	C=C1C=CC(C(=O)C(=O)F)C=C1	130	133
Cc1ccc(C(=O)C(=O)c2ccco2)cc1	C=C1C=CC(C(=O)C(=O)c2ccco2)C=C1	126	129
Cc1ccc(C(=O)C(=O)c2ccco2)cc1	C=c1ccc(=C(O)C(=O)c2ccco2)cc1	98	103
Cc1ccc(C(=O)C(N)=O)cc1	Cc1ccc(C(=O)C(=N)O)cc1	47	48
Cc1ccc(C(=O)C(N)=O)cc1	C=c1ccc(=C(O)C(N)=O)cc1	106	112
Cc1ccc(C(=O)C(N)=O)cc1	C=c1ccc(=C(O)C(=N)O)cc1	161	167
Cc1ccc(C(=O)C(N)=O)cc1	C=C1C=CC(C(=O)C(N)=O)C=C1	125	127
Cc1ccc(C(=O)C=O)cc1	C=C1C=CC(C(=O)C=O)C=C1	128	131
Cc1ccc(C(=O)C=O)cc1	C=c1ccc(=C(O)C=O)cc1	72	79
N#CCC(=O)C(=O)C1CO1	N#CC=C(O)C(O)=C1CO1	61	63
N#CCC(=O)C(=O)C1CO1	N#CCC(=O)C(O)=C1CO1	34	37
N#CCC(=O)C(=O)C1CO1	N#CC=C(O)C(=O)C1CO1	-2	3
N#CCC(=O)C(=O)CCl	N#CCC(=O)C(O)=CCl	5	9
N#CCC(=O)C(=O)CCl	N#CC=C(O)C(O)=CCl	12	17
N#CCC(=O)C(=O)CCl	N#CC=C(O)C(=O)CCl	-1	2